Conformers, computed (isolated molecules, atoms numbered as in the SMILES, hydrogens last, ±0.4 kJ/mol)

NC(=O)c1ccnc(C(F)(F)F)c1:

conformer: shape, relative energy (kJ/mol)
- 1: H14-N1-C2-O3 8°; N1-C2-C4-C5 161°; N7-C8-C9-F10 -59°, 0.0
- 2: H14-N1-C2-O3 -9°; N1-C2-C4-C5 22°; N7-C8-C9-F10 -62°, 1.7

NC(=O)c1ccnc(C2CC2)c1:

- 1: H13-N1-C2-O3 -9°; N1-C2-C4-C5 19°; N7-C8-C9-C10 34°, 0.0
- 2: H13-N1-C2-O3 9°; N1-C2-C4-C5 160°; N7-C8-C9-C10 -35°, 0.4
- 3: H13-N1-C2-O3 -162°; N1-C2-C4-C5 20°; N7-C8-C9-C10 -146°, 6.3
- 4: H13-N1-C2-O3 -9°; N1-C2-C4-C5 -160°; N7-C8-C9-C10 -144°, 8.1

NCc1cc(Cl)ccn1:

- 1: H10-N1-C2-C3 -75°; N1-C2-C3-C4 -18°, 0.0
- 2: H10-N1-C2-C3 57°; N1-C2-C3-C4 -180°, 2.1
- 3: H10-N1-C2-C3 -174°; N1-C2-C3-C4 -61°, 11.9